## Deprotonation enthalpies of CCN(C)C(=O)CCO (calculated, gas phase, 298.15 K, from a machine-learned potential, ±2 kJ/mol)

| ion formed | atom | deprotonation enthalpy (kJ/mol) |
| --- | --- | --- |
| CCN(C)C(=O)[CH-]CO | C | 1539.2 |
| CCN(C)C(=O)CC[O-] | O | 1543.7 |